# Reaction thermochemistry, calculated (isolated molecules, 298.15 K, ±3 kJ/mol)

reaction: type | reaction enthalpy (kJ/mol)
Fc1cccc2ccc(Cc3ccccc3)cc12 + nitric acid, O[N+](=O)[O-] -> O=[N+]([O-])c1ccccc1Cc1ccc2cccc(F)c2c1 + water, O: nitration of the aromatic ring with nitric acid | -118
Fc1cccc2ccc(Cc3ccccc3)cc12 + chlorine, ClCl -> Fc1cccc2ccc(Cc3ccccc3)c(Cl)c12 + hydrogen chloride, Cl: chlorination of the aromatic ring | -100
CS(=O)(=O)c1ccc2ccc(O)nc2c1 + chlorine, ClCl -> CS(=O)(=O)c1ccc2ccc(O)nc2c1Cl + hydrogen chloride, Cl: chlorination of the aromatic ring | -100
CS(=O)(=O)c1ccc2ccc(O)nc2c1 + chlorine, ClCl -> O=S(=O)(CCl)c1ccc2ccc(O)nc2c1 + hydrogen chloride, Cl: chlorination of a saturated carbon | -96
N#CCCOC(=O)OCCl + water, O -> N#CCCO + O=C(O)OCCl: hydrolysis of the C(=O)-O bond | 10
N#CCCOC(=O)OCCl + methane, C -> hydrogen cyanide, C#N + CCCOC(=O)OCCl: exchange of groups with methane | 30
O=c1cc(OC(F)(F)F)oc2ccccc12 + chlorine, ClCl -> O=c1c(Cl)c(OC(F)(F)F)oc2ccccc12 + hydrogen chloride, Cl: chlorination of the aromatic ring | -98
O=c1cc(OC(F)(F)F)oc2ccccc12 + nitric acid, O[N+](=O)[O-] -> O=c1cc(OC(F)(F)F)oc2cccc([N+](=O)[O-])c12 + water, O: nitration of the aromatic ring with nitric acid | -85
CC(=O)OCC=CC#N + water, O -> acetic acid, CC(=O)O + N#CC=CCO: hydrolysis of the C(=O)-O bond | 13
CC(=O)OCC=CC#N + water, O -> CC(=O)OCC=CC(N)=O: addition of water to the C≡N bond | -76
FC(F)OCCC1CCCNCO1 + methane, C -> CCC1CCCNCO1 + COC(F)F: exchange of groups with methane | 22
FC(F)OCCC1CCCNCO1 + methane, C -> CC1CCCNCO1 + CCOC(F)F: exchange of groups with methane | 10
O=C(O)CC(=Cc1ccco1)C1CC1 + hydrogen, [H][H] -> CC(C)C(=Cc1ccco1)CC(=O)O: opening of the three-membered ring with hydrogen | -153
O=C(O)CC(=Cc1ccco1)C1CC1 + methane, C -> methylcyclopropane, CC1CC1 + O=C(O)CC=Cc1ccco1: exchange of groups with methane | 24